Conformers (computed, isolated molecules, atoms numbered as in the SMILES, hydrogens last, machine-learned potential, ±0.004 eV)

CCOc1cccc(Sc2c(NC(C)=O)ccc3nncnc23)c1:

| conformer | shape | energy above the lowest (eV) |
| --- | --- | --- |
| 1 | C1-C2-O3-C4 74°; C2-O3-C4-C5 -173°; C7-C8-S9-C10 165°; C8-S9-C10-C11 110°; C10-C11-N12-C13 -179° | 0.000 |
| 2 | C1-C2-O3-C4 180°; C2-O3-C4-C5 0°; C7-C8-S9-C10 -162°; C8-S9-C10-C11 70°; C10-C11-N12-C13 -169° | 0.001 |
| 3 | C1-C2-O3-C4 -179°; C2-O3-C4-C5 0°; C7-C8-S9-C10 39°; C8-S9-C10-C11 -112°; C10-C11-N12-C13 -178° | 0.011 |
| 4 | C1-C2-O3-C4 77°; C2-O3-C4-C5 6°; C7-C8-S9-C10 29°; C8-S9-C10-C11 57°; C10-C11-N12-C13 -147° | 0.044 |
| 5 | C1-C2-O3-C4 78°; C2-O3-C4-C5 5°; C7-C8-S9-C10 171°; C8-S9-C10-C11 -74°; C10-C11-N12-C13 171° | 0.052 |

CCOc1cccc2[nH]c(SC)nc12:

| conformer | shape | energy above the lowest (eV) |
| --- | --- | --- |
| 1 | C1-C2-O3-C4 -180°; C2-O3-C4-C5 0°; N9-C10-S11-C12 -180° | 0.000 |
| 2 | C1-C2-O3-C4 70°; C2-O3-C4-C5 -165°; N9-C10-S11-C12 -180° | 0.014 |
| 3 | C1-C2-O3-C4 -180°; C2-O3-C4-C5 180°; N9-C10-S11-C12 179° | 0.014 |
| 4 | C1-C2-O3-C4 -169°; C2-O3-C4-C5 164°; N9-C10-S11-C12 178° | 0.015 |
| 5 | C1-C2-O3-C4 78°; C2-O3-C4-C5 5°; N9-C10-S11-C12 180° | 0.054 |

CCOc1cccc2c(C#N)c(C)ccc12:

| conformer | shape | energy above the lowest (eV) |
| --- | --- | --- |
| 1 | C1-C2-O3-C4 179°; C2-O3-C4-C5 0° | 0.000 |
| 2 | C1-C2-O3-C4 79°; C2-O3-C4-C5 3° | 0.055 |
| 3 | C1-C2-O3-C4 -179°; C2-O3-C4-C5 -78° | 0.147 |

CCOc1cccc2c1[C@@H](C)N[C@@H](F)[C@@H]2B(O)O:

| conformer | shape | energy above the lowest (eV) |
| --- | --- | --- |
| 1 | C1-C2-O3-C4 180°; C2-O3-C4-C5 0°; C13-C15-B16-O17 145°; C15-B16-O17-H34 176°; C15-B16-O18-H35 1°; hydrogen bond O18-H···N12 2.02 Å | 0.000 |
| 2 | C1-C2-O3-C4 -76°; C2-O3-C4-C5 -8°; C13-C15-B16-O17 145°; C15-B16-O17-H34 176°; C15-B16-O18-H35 1°; hydrogen bond O18-H···N12 2.02 Å | 0.055 |
| 3 | C1-C2-O3-C4 179°; C2-O3-C4-C5 1°; C13-C15-B16-O17 146°; C15-B16-O17-H34 -2°; C15-B16-O18-H35 0°; hydrogen bond O18-H···N12 2.01 Å | 0.125 |
| 4 | C1-C2-O3-C4 180°; C2-O3-C4-C5 0°; C13-C15-B16-O17 48°; C15-B16-O17-H34 180°; C15-B16-O18-H35 -179° | 0.341 |

CCOc1cccc2c1[C@@H](C)N[C@H](F)[C@H]2B(O)O:

| conformer | shape | energy above the lowest (eV) |
| --- | --- | --- |
| 1 | C1-C2-O3-C4 -179°; C2-O3-C4-C5 -1°; C13-C15-B16-O17 -149°; C15-B16-O17-H34 -176°; C15-B16-O18-H35 -1°; hydrogen bond O18-H···N12 1.98 Å | 0.000 |
| 2 | C1-C2-O3-C4 79°; C2-O3-C4-C5 4°; C13-C15-B16-O17 -55°; C15-B16-O17-H34 179°; C15-B16-O18-H35 -1° | 0.154 |
| 3 | C1-C2-O3-C4 -179°; C2-O3-C4-C5 -1°; C13-C15-B16-O17 -59°; C15-B16-O17-H34 178°; C15-B16-O18-H35 180° | 0.327 |
| 4 | C1-C2-O3-C4 -178°; C2-O3-C4-C5 -2°; C13-C15-B16-O17 123°; C15-B16-O17-H34 2°; C15-B16-O18-H35 1° | 0.383 |
| 5 | C1-C2-O3-C4 -178°; C2-O3-C4-C5 -3°; C13-C15-B16-O17 24°; C15-B16-O17-H34 180°; C15-B16-O18-H35 -176° | 0.488 |

CCOc1cccc2c1C[C@@H](C(C)=O)CCNC2:

| conformer | shape | energy above the lowest (eV) |
| --- | --- | --- |
| 1 | C1-C2-O3-C4 179°; C2-O3-C4-C5 6°; C10-C11-C12-C13 -79° | 0.000 |
| 2 | C1-C2-O3-C4 177°; C2-O3-C4-C5 6°; C10-C11-C12-C13 98° | 0.018 |
| 3 | C1-C2-O3-C4 -88°; C2-O3-C4-C5 12°; C10-C11-C12-C13 -75° | 0.049 |
| 4 | C1-C2-O3-C4 179°; C2-O3-C4-C5 3°; C10-C11-C12-C13 -140° | 0.174 |